**Enthalpies of isomers (computed, gas phase, 298.15 K)**

C9H14O2S (±0.2 kcal/mol)

| isomer | enthalpy above the lowest of these (kcal/mol) |
| --- | --- |
| C=C[C@H](CC)S/C=C/CC(=O)O | 1.2 |
| C=C[C@H](CC)S/C=C\CC(=O)O | 0.0 |

C12H22O (±0.2 kcal/mol)

| isomer | enthalpy above the lowest of these (kcal/mol) |
| --- | --- |
| C=C[C@H](CCO)C[C@@H](C=C)C(C)C | 1.8 |
| C=C[C@H](CCO)C[C@H](C=C)C(C)C | 0.0 |

C6H10NO2PS (±0.5 kcal/mol)

| isomer | enthalpy above the lowest of these (kcal/mol) |
| --- | --- |
| CP(C)c1cc([S@](C)=O)on1 | 1.2 |
| CP(C)c1cc([S@](C)=O)no1 | 0.0 |

C13H21N5S2 (±0.3 kcal/mol)

| isomer | enthalpy above the lowest of these (kcal/mol) |
| --- | --- |
| CS[C@H]1C[C@H]2SCCC[C@@H](/C=N/c3cn[nH]n3)[C@H]2CN1 | 6.8 |
| CS[C@H]1C[C@H]2SCCC[C@H](/C=N/c3cn[nH]n3)[C@H]2CN1 | 3.8 |
| CS[C@H]1C[C@H]2SCCC[C@H](/C=N\c3cn[nH]n3)[C@@H]2CN1 | 3.1 |
| CS[C@H]1C[C@H]2SCCC[C@H](/C=N/c3cn[nH]n3)[C@@H]2CN1 | 0.0 |

C5H7ClO (±0.3 kcal/mol)

| isomer | enthalpy above the lowest of these (kcal/mol) |
| --- | --- |
| COC1=C[C@H]1CCl | 53.9 |
| CO[C@H]1C=C1CCl | 53.1 |
| O=C(Cl)CC1CC1 | 0.0 |

C4H5ClO4 (±0.4 kcal/mol)

| isomer | enthalpy above the lowest of these (kcal/mol) |
| --- | --- |
| CC(=O)OOC(=O)CCl | 62.0 |
| O=C[C@H](O)C(=O)OCCl | 25.6 |
| O=C(CO)OC(=O)CCl | 14.5 |
| O=C(O)[C@H](O)C(=O)CCl | 9.3 |
| O=C(O)CC(=O)OCCl | 0.0 |